Bonds broken and formed (computed, isolated molecules, 298.15 K, bond dissociation enthalpies in kcal/mol, machine-learned potential, ±0.5 kcal/mol):

CC(=O)C1CCCC1C + hydrogen fluoride, F -> CC(=O)F + methylcyclopentane, CC1CCCC1: ΔH -1.4 kcal/mol
  broken: C-C in CC(=O)C1CCCC1C 80.6, F-H in hydrogen fluoride, F 136.3
  formed: C-F in CC(=O)F 121.7, C-H in methylcyclopentane, CC1CCCC1 96.6